Distorted molecules, computed positions (Å) and forces (kcal/mol/Å, ±0.2). Atoms in the order of the SMILES, hydrogens last

C#CC/C(O)=C/C(=O)COC(F)(F)F

Energy above the relaxed shape: 254.6 kcal/mol

atom x y z Fx Fy Fz
C1 2.899 -2.125 0.484 1.3 -61.9 53.7
C2 2.738 -1.410 -0.457 11.9 57.3 12.4
C3 2.691 -0.138 -1.168 -61.6 -162.0 -125.7
C4 1.312 0.347 -1.376 396.8 165.1 -284.3
O5 1.465 1.339 -2.469 -88.9 -12.3 83.5
C6 0.463 0.043 -0.671 -392.5 -77.4 279.1
C7 -0.713 0.925 -0.656 -100.1 84.7 -49.3
O8 -0.976 1.883 -1.553 37.4 -95.0 91.8
C9 -2.020 0.749 0.520 107.6 130.6 -64.8
O10 -1.587 -0.190 1.425 102.8 86.1 -174.7
C11 -2.503 -0.570 2.133 -394.6 430.7 -431.7
F12 -3.541 -1.041 1.470 -31.9 -36.9 -26.1
F13 -3.118 0.514 2.830 -18.6 39.6 -10.4
F14 -2.106 -1.112 2.886 305.5 -556.3 674.5
H15 2.958 -2.882 1.279 0.3 18.8 -24.1
H16 2.701 -0.773 -2.359 15.0 49.3 56.4
H17 3.532 0.418 -1.168 50.4 51.5 5.5
H18 0.573 1.897 -2.292 44.8 -30.4 -20.9
H19 0.373 -0.676 0.184 24.9 14.6 -26.2
H20 -2.788 0.689 -0.218 -25.6 -34.2 5.4
H21 -2.177 1.839 1.022 14.8 -61.9 -24.0

CS(=O)(=O)/C=C\C=N\C(F)F

Energy above the relaxed shape: 208.1 kcal/mol

atom x y z Fx Fy Fz
C1 -2.377 0.946 -1.433 48.9 -37.6 88.3
S2 -1.824 0.889 0.266 45.3 162.4 -146.4
O3 -1.779 -0.368 0.664 17.9 -239.5 69.2
O4 -2.612 1.760 0.970 -52.1 88.2 62.2
C5 -0.110 1.622 0.057 -568.5 111.4 -70.2
C6 0.851 1.165 0.310 452.9 -379.2 93.3
C7 1.130 -0.374 0.274 61.4 -45.6 96.1
N8 2.390 -0.766 0.587 -33.5 3.2 12.3
C9 2.627 -2.362 0.981 -137.4 152.6 -502.4
F10 3.504 -2.730 -0.123 -24.9 3.0 74.8
F11 1.459 -2.844 0.631 -12.6 -57.9 25.8
H12 -1.881 0.176 -1.858 44.2 -39.9 -51.3
H13 -2.500 1.835 -1.822 28.4 111.2 -50.5
H14 -3.338 0.730 -1.494 -108.2 -46.1 17.2
H15 -0.329 2.496 -0.222 -25.0 162.8 -40.6
H16 1.680 1.623 0.128 121.9 66.6 -10.0
H17 0.348 -1.171 0.467 10.5 35.6 -20.8
H18 2.904 -2.441 1.783 130.8 -51.2 353.0

O=C1NC(=O)[C@H](C2CC2)[C@H]1[SiH3]

Energy above the relaxed shape: 10.4 kcal/mol

atom x y z Fx Fy Fz
O1 3.044 -1.401 0.865 15.4 -0.9 6.6
C2 1.883 -1.224 0.626 -13.7 16.4 -10.0
N3 0.968 -2.211 0.380 -20.9 -47.2 1.3
C4 -0.350 -1.750 0.090 2.6 -70.7 -5.1
O5 -1.305 -2.502 -0.139 42.7 41.7 12.9
C6 -0.242 -0.274 0.078 -71.7 30.5 -20.0
C7 -0.681 0.253 -1.301 41.8 -5.3 -10.7
C8 -2.089 0.387 -1.706 -41.0 -23.7 36.8
C9 -1.324 1.615 -1.393 25.1 3.2 -57.2
C10 1.142 0.109 0.470 25.8 -9.3 32.8
Si11 1.224 1.075 2.128 11.7 6.0 -25.5
H12 1.232 -3.230 0.465 -13.4 40.5 -4.7
H13 -1.065 0.083 0.758 18.8 -3.6 -5.4
H14 0.030 -0.009 -2.127 -14.3 6.9 20.4
H15 -2.837 0.053 -0.941 16.4 8.8 -19.8
H16 -2.372 0.132 -2.702 -0.3 1.4 -10.2
H17 -1.522 2.124 -0.510 -8.0 18.0 32.4
H18 -1.015 2.250 -2.251 -6.5 -11.1 19.6
H19 1.683 0.656 -0.283 1.3 8.7 -8.6
H20 0.401 2.295 1.917 1.8 -3.9 4.3
H21 0.659 0.204 3.137 -5.2 -4.8 9.8
H22 2.639 1.436 2.426 -8.6 -1.6 0.4

O=C(N[SiH3])NC1CC1

Energy above the relaxed shape: 7.4 kcal/mol

atom x y z Fx Fy Fz
O1 -0.225 -1.913 -1.625 -3.8 -53.4 -42.7
C2 -0.088 -0.976 -0.912 -55.0 45.0 42.5
N3 1.129 -0.507 -0.593 15.5 19.7 10.7
Si4 2.480 -1.342 -1.294 15.3 -18.1 22.0
N5 -1.237 -0.355 -0.319 82.3 22.2 17.5
C6 -1.104 1.002 0.241 -16.7 -53.2 -15.2
C7 -0.538 1.100 1.623 9.3 24.6 1.4
C8 -2.014 1.258 1.381 -25.3 19.8 13.9
H9 1.183 0.293 0.022 2.1 -5.4 -3.3
H10 2.493 -1.336 -2.731 -2.1 3.6 -14.7
H11 2.559 -2.785 -0.837 -1.6 17.5 -3.1
H12 3.663 -0.591 -0.770 -6.5 -3.9 -3.1
H13 -2.057 -0.612 -0.784 -30.5 -4.1 -16.5
H14 -0.914 1.766 -0.480 2.8 12.7 -3.4
H15 -0.237 0.206 2.108 4.7 -15.3 3.1
H16 0.106 1.967 1.851 -15.9 -9.8 -2.5
H17 -2.691 0.446 1.708 16.3 13.1 -7.6
H18 -2.464 2.263 1.448 9.0 -15.0 0.9

C[S@](=O)CSSC[C@@H]1CO1

Energy above the relaxed shape: 244.9 kcal/mol

atom x y z Fx Fy Fz
C1 0.772 1.841 -1.466 -91.1 267.8 230.1
S2 0.943 0.477 -1.952 124.4 -324.0 -209.0
O3 -0.106 -0.593 -2.067 -8.0 33.5 39.0
C4 2.349 -0.157 -1.058 37.1 45.1 48.8
S5 1.767 -0.133 0.762 31.9 25.5 11.7
S6 1.045 -1.896 1.402 -29.8 3.8 -27.1
C7 -0.872 -1.467 0.841 29.5 -222.2 255.1
C8 -1.251 -0.506 1.718 -119.8 106.4 -90.6
C9 -2.610 0.011 1.388 259.9 -160.5 -297.4
O10 -1.442 0.807 1.015 43.6 -0.4 79.6
H11 0.027 2.230 -2.060 -39.8 32.5 -29.1
H12 0.068 1.771 -0.222 45.0 14.5 -65.1
H13 1.597 2.586 -1.394 -9.4 -27.6 -1.9
H14 3.414 0.630 -1.226 -79.1 -56.9 14.3
H15 2.587 -1.210 -1.110 -0.2 -1.1 -26.9
H16 -0.700 -1.415 -0.023 38.0 41.3 -290.5
H17 -1.342 -2.594 1.044 19.2 67.9 -7.0
H18 -1.177 -0.705 2.668 34.0 6.0 122.7
H19 -2.812 -0.105 0.174 -20.1 -31.7 72.9
H20 -3.268 0.464 1.699 -265.4 180.2 170.6

CO/C(CC(F)(F)F)=N\CCC#N

Energy above the relaxed shape: 164.9 kcal/mol

atom x y z Fx Fy Fz
C1 1.814 -0.680 0.751 113.0 154.0 -104.4
O2 1.089 -0.500 -0.461 -88.2 25.1 18.5
C3 -0.377 -0.375 -0.196 182.0 -184.8 124.7
C4 -0.965 -1.368 0.935 54.3 -21.6 -74.4
C5 -1.126 -2.768 0.201 159.6 -6.4 218.0
F6 0.425 -3.310 -0.008 -92.4 32.2 1.7
F7 -1.710 -2.811 -0.831 -68.2 -20.0 -116.3
F8 -1.525 -3.678 1.204 -0.9 24.6 -57.3
N9 -1.171 0.416 -0.500 -82.7 226.8 -110.8
C10 -0.534 1.580 -1.317 22.2 -106.8 -211.9
C11 -0.306 2.928 -0.866 -75.3 -2.5 99.3
C12 0.475 2.799 0.362 60.3 -8.6 28.7
N13 1.218 2.491 1.219 -34.8 17.1 -26.7
H14 1.886 -1.583 1.008 0.0 -168.4 47.5
H15 3.076 -0.484 0.206 -82.3 -8.2 47.3
H16 1.724 0.000 1.587 -12.4 12.4 -8.5
H17 -0.270 -1.435 1.813 -26.4 -2.6 -20.4
H18 -1.886 -0.837 1.017 -20.8 -11.8 23.1
H19 0.464 1.246 -2.045 -42.8 5.8 72.3
H20 -1.039 1.640 -2.566 -0.3 1.1 91.4
H21 0.131 3.510 -1.627 3.5 22.9 -12.4
H22 -1.342 3.193 -0.416 32.3 19.9 -29.5